# Isomers of C8H20O2Si, calculated (gas phase, 298.15 K, ±0.5 kcal/mol)

isomer                    relative enthalpy (kcal/mol)
COC(C[SiH3])(OC)C(C)(C)C  27.0
CCCOCOC[Si](C)(C)C        0.0